**Reaction energies (calculated, gas phase, 298.15 K, ±0.7 kcal/mol)**

{"reaction": "N#Cc1cncc(C2CC2)c1 + nitric acid (O[N+](=O)[O-]) → N#Cc1cc(C2CC2)cnc1[N+](=O)[O-] + water (O)", "delta_h_kcal_per_mol": -22.9}
{"reaction": "N#Cc1cncc(C2CC2)c1 + methane (C) → hydrogen cyanide (C#N) + Cc1cncc(C2CC2)c1", "delta_h_kcal_per_mol": 7.9}
{"reaction": "N#Cc1cncc(C2CC2)c1 + hydrogen ([H][H]) → CC(C)c1cncc(C#N)c1", "delta_h_kcal_per_mol": -36.7}
{"reaction": "N#Cc1cncc(C2CC2)c1 + hydrogen ([H][H]) → CCCc1cncc(C#N)c1", "delta_h_kcal_per_mol": -35.7}
{"reaction": "N#Cc1ccc(C(O)CC(=O)CC(F)F)cc1 + chlorine (ClCl) → N#Cc1ccc(C(O)CC(=O)CC(F)F)cc1Cl + hydrogen chloride (Cl)", "delta_h_kcal_per_mol": -27.4}
{"reaction": "N#Cc1ccc(C(O)CC(=O)CC(F)F)cc1 + methane (C) → hydrogen cyanide (C#N) + Cc1ccc(C(O)CC(=O)CC(F)F)cc1", "delta_h_kcal_per_mol": 9.1}
{"reaction": "N#Cc1ccc(C(O)CC(=O)CC(F)F)cc1 + water (O) → NC(=O)c1ccc(C(O)CC(=O)CC(F)F)cc1", "delta_h_kcal_per_mol": -17.3}
{"reaction": "N#Cc1ccc(C(O)CC(=O)CC(F)F)cc1 → N#Cc1ccc(C(=O)CC(=O)CC(F)F)cc1 + hydrogen ([H][H])", "delta_h_kcal_per_mol": 16.7}
{"reaction": "SC1C=COC1 + water (O) → OC1COCC1S", "delta_h_kcal_per_mol": -6.3}
{"reaction": "SC1C=COC1 + hydrogen bromide (Br) → SC1COC(Br)C1", "delta_h_kcal_per_mol": -16.2}
{"reaction": "SC1C=COC1 + water (O) → OC1CC(S)CO1", "delta_h_kcal_per_mol": -14.5}
{"reaction": "SC1C=COC1 + chlorine (ClCl) → SC1C=COC1Cl + hydrogen chloride (Cl)", "delta_h_kcal_per_mol": -31.9}
{"reaction": "C=CCCOC(=O)OCN(C)C + water (O) → CN(C)COC(=O)OCCCCO", "delta_h_kcal_per_mol": -7.5}
{"reaction": "C=CCCOC(=O)OCN(C)C + hydrogen bromide (Br) → CN(C)COC(=O)OCCCCBr", "delta_h_kcal_per_mol": -16.6}
{"reaction": "C=CCCOC(=O)OCN(C)C + hydrogen chloride (Cl) → CN(C)COC(=O)OCCCCCl", "delta_h_kcal_per_mol": -13.5}
{"reaction": "C=CCCOC(=O)OCN(C)C + water (O) → C=CCCOC(=O)O + CN(C)CO", "delta_h_kcal_per_mol": 5.1}